## Electron affinities of radicals (computed, gas phase, 298.15 K, ±2 kJ/mol)

radical	anion	electron affinity (kJ/mol)
COC(=O)[C](C)CS	COC(=O)[C-](C)CS	167.5
COC(=O)C(C)C[S]	COC(=O)C(C)C[S-]	217.3
[NH]c1ccc(C(C(=O)O)C(=O)O)cc1	[NH-]c1ccc(C(C(=O)O)C(=O)O)cc1	217.7
[CH2]C(=O)CC(=O)OCF	[CH2-]C(=O)CC(=O)OCF	230.9
Nc1ccc([C](C(=O)O)C(=O)O)cc1	Nc1ccc([C-](C(=O)O)C(=O)O)cc1	278.6
CC(=O)[CH]C(=O)OCF	CC(=O)[CH-]C(=O)OCF	299.3
Nc1ccc(C(C([O])=O)C(=O)O)cc1	Nc1ccc(C(C(=O)[O-])C(=O)O)cc1	435.1